Relaxed molecules, calculated positions (Å). Atoms in no particular order

{"atoms": ["C", "O", "N", "H", "H", "C", "H", "C", "S", "C", "C", "H", "H", "C", "C", "H", "H", "C", "H", "H", "C", "H", "C", "H", "H", "H"],
 "positions": [[2.894, 0.276, 1.765], [-2.413, -0.159, -2.311], [-1.783, -0.139, -0.157], [-1.905, 2.546, -0.961], [2.766, 0.679, 0.77], [2.32, -0.87, 2.12], [-3.459, 2.021, -0.312], [1.367, -1.241, -0.15], [-0.262, -1.803, 1.965], [-2.317, 0.462, -1.27], [1.079, -0.43, -2.675], [2.448, -1.266, 3.122], [-0.479, 0.468, 2.887], [-1.416, 0.478, 1.019], [1.256, -0.867, -1.293], [1.662, -1.051, -3.351], [-3.239, 2.179, -2.068], [-0.727, -0.111, 2.01], [3.51, 0.825, 2.463], [1.757, -2.735, 1.264], [-2.761, 1.896, -1.138], [-1.448, -1.083, -0.298], [1.434, -1.692, 1.233], [0.029, -0.496, -2.959], [-1.717, 1.51, 1.121], [1.404, 0.602, -2.796]]}

Bonds of each atom but hydrogen, with their lengths:
C1: H5 1.081, C6 1.330, H19 1.081
O2: C10 1.216
N3: C10 1.373, C14 1.378, H22 1.012
C6: C1 1.330, H12 1.085, C23 1.499
C8: C15 1.208, C23 1.456
S9: C18 1.755, C23 1.851
C10: O2 1.216, N3 1.373, C21 1.507
C11: C15 1.460, H16 1.087, H24 1.090, H26 1.089
C14: N3 1.378, C18 1.343, H25 1.080
C15: C8 1.208, C11 1.460
C18: S9 1.755, H13 1.080, C14 1.343
C21: H4 1.089, H7 1.089, C10 1.507, H17 1.083
C23: C6 1.499, C8 1.456, S9 1.851, H20 1.092

Double bonds: C1=C6, O2=C10, C14=C18
Triple bond: C8#C15

SMILES: C=C[C@H](C#CC)S/C=C\NC(C)=O

Atoms in the order of the SMILES: C1, C6, C23, C8, C15, C11, S9, C18, C14, N3, C10, C21, O2


{"atoms": ["C", "C", "H", "C", "H", "C", "C", "C", "C", "C", "N", "H", "H", "H", "O", "C", "O", "H", "O", "O", "C", "H", "H", "C", "C", "H", "H", "C", "H"],
 "positions": [[-1.999, -0.284, 2.785], [0.066, 2.837, -0.548], [-0.214, -0.77, 3.879], [-0.633, -0.213, 3.054], [-3.576, 0.39, 1.5], [0.196, 0.572, 2.271], [-0.404, 2.096, -1.79], [-1.697, 1.232, 0.922], [-0.337, 1.295, 1.204], [1.572, -1.269, -0.666], [-0.253, 0.122, -2.973], [-0.76, 3.466, -0.213], [2.408, -4.424, -1.084], [1.487, -0.29, -0.231], [0.569, 2.029, 0.487], [0.229, -1.064, -2.892], [-1.119, 2.585, -2.611], [-0.023, -1.69, -3.739], [1.343, -2.979, -2.096], [0.136, 0.853, -1.824], [-2.519, 0.439, 1.722], [-2.645, -0.895, 3.397], [2.798, -2.468, 0.783], [2.253, -2.403, -0.142], [1.031, -1.665, -1.857], [1.257, 0.644, 2.468], [-2.132, 1.774, 0.096], [2.081, -3.401, -1.046], [0.888, 3.481, -0.853]]}

Bonds of each atom but hydrogen, with their lengths:
C1: C4 1.394, C21 1.387, H22 1.079
C2: C7 1.521, H12 1.091, O15 1.406, H29 1.088
C4: C1 1.394, H3 1.080, C6 1.384
C6: C4 1.384, C9 1.395, H26 1.082
C7: C2 1.521, O17 1.193, O20 1.356
C8: C9 1.390, C21 1.394, H27 1.079
C9: C6 1.395, C8 1.390, O15 1.369
C10: H14 1.075, C24 1.423, C25 1.367
N11: C16 1.283, O20 1.416
O15: C2 1.406, C9 1.369
C16: N11 1.283, H18 1.083, C25 1.441
O17: C7 1.193
O19: C25 1.372, C28 1.351
O20: C7 1.356, N11 1.416
C21: C1 1.387, H5 1.081, C8 1.394
C24: C10 1.423, H23 1.076, C28 1.357
C25: C10 1.367, C16 1.441, O19 1.372
C28: H13 1.075, O19 1.351, C24 1.357

Double bonds: C7=O17, N11=C16
Aromatic bonds: C1:C4, C1:C21, C4:C6, C6:C9, C8:C9, C8:C21, C10:C24, C10:C25, O19:C25, O19:C28, C24:C28

SMILES: O=C(COc1ccccc1)O/N=C\c1ccco1

Atoms in the order of the SMILES: O17, C7, C2, O15, C9, C6, C4, C1, C21, C8, O20, N11, C16, C25, C10, C24, C28, O19


{"atoms": ["C", "C", "C", "H", "C", "C", "H", "H", "H", "H", "C", "O", "H", "H", "C", "O", "H", "C", "H", "H", "C", "H", "H", "N", "C", "C", "C", "N"],
 "positions": [[-0.095, 3.199, -3.176], [-0.762, -2.475, 2.789], [0.156, 4.114, -4.334], [-1.006, 1.292, -1.068], [-1.35, -1.231, 2.546], [1.042, 1.525, -1.936], [2.747, -0.407, -0.328], [1.0, 4.764, -4.108], [-1.33, 0.57, 1.385], [-0.774, -4.33, 3.872], [0.032, 1.028, -1.089], [-1.108, 3.131, -2.538], [0.779, -3.823, 2.155], [-0.732, 4.704, -4.525], [0.315, -2.858, 1.995], [1.012, 2.445, -2.949], [1.602, -2.375, 0.355], [0.204, -0.788, 0.75], [-2.187, -0.911, 3.152], [0.419, 3.528, -5.212], [0.69, 0.091, -0.313], [-2.352, -3.548, 3.757], [-1.137, -2.915, 4.859], [2.222, 0.971, -1.72], [0.791, -2.031, 0.984], [-1.284, -3.368, 3.878], [-0.873, -0.396, 1.547], [1.976, 0.091, -0.732]]}

Bonds of each atom but hydrogen, with their lengths:
C1: C3 1.497, O12 1.199, O16 1.358
C2: C5 1.397, C15 1.392, C26 1.502
C3: C1 1.497, H8 1.089, H14 1.083, H20 1.088
C5: C2 1.397, H19 1.082, C27 1.387
C6: C11 1.409, O16 1.369, N24 1.321
C11: H4 1.071, C6 1.409, C21 1.383
O12: C1 1.199
C15: C2 1.392, H13 1.083, C25 1.390
O16: C1 1.358, C6 1.369
C18: C21 1.462, C25 1.394, C27 1.396
C21: C11 1.383, C18 1.462, N28 1.353
N24: C6 1.321, N28 1.346
C25: C15 1.390, H17 1.082, C18 1.394
C26: C2 1.502, H10 1.089, H22 1.090, H23 1.090
C27: C5 1.387, H9 1.081, C18 1.396
N28: H7 1.003, C21 1.353, N24 1.346

Double bond: C1=O12
Aromatic bonds: C2:C5, C2:C15, C5:C27, C6:C11, C6:N24, C11:C21, C15:C25, C18:C25, C18:C27, C21:N28, N24:N28

SMILES: CC(=O)Oc1cc(-c2ccc(C)cc2)[nH]n1

Atoms in the order of the SMILES: C3, C1, O12, O16, C6, C11, C21, C18, C27, C5, C2, C26, C15, C25, N28, N24


{"atoms": ["H", "C", "H", "H", "H", "C", "C", "H", "C", "H", "H", "C", "Cl", "C", "Cl", "C", "C", "H", "C", "C"],
 "positions": [[1.471, -1.746, -0.795], [0.079, -3.25, -0.173], [-2.308, -0.311, 0.608], [2.39, 2.966, 0.719], [-3.042, -2.646, 1.013], [-2.059, -2.439, 0.619], [1.507, 3.543, 0.46], [0.735, -4.079, -0.388], [0.833, 2.991, -0.787], [1.528, 3.037, -1.626], [0.825, 3.555, 1.305], [0.4, 1.613, -0.57], [-1.705, -5.113, 0.62], [0.054, 0.474, -0.356], [2.034, 5.223, 0.181], [-1.192, -3.486, 0.335], [0.486, -1.942, -0.399], [-0.023, 3.615, -1.041], [-0.368, -0.872, -0.119], [-1.644, -1.135, 0.391]]}

Bonds of each atom but hydrogen, with their lengths:
C2: H8 1.079, C16 1.389, C17 1.388
C6: H5 1.079, C16 1.389, C20 1.387
C7: H4 1.086, C9 1.521, H11 1.086, Cl15 1.783
C9: C7 1.521, H10 1.090, C12 1.461, H18 1.089
C12: C9 1.461, C14 1.209
Cl13: C16 1.730
C14: C12 1.209, C19 1.430
Cl15: C7 1.783
C16: C2 1.389, C6 1.389, Cl13 1.730
C17: H1 1.080, C2 1.388, C19 1.397
C19: C14 1.430, C17 1.397, C20 1.399
C20: H3 1.080, C6 1.387, C19 1.399

Triple bond: C12#C14
Aromatic bonds: C2:C16, C2:C17, C6:C16, C6:C20, C17:C19, C19:C20

SMILES: ClCCC#Cc1ccc(Cl)cc1

Atoms in the order of the SMILES: Cl15, C7, C9, C12, C14, C19, C20, C6, C16, Cl13, C2, C17


{"atoms": ["H", "H", "C", "H", "H", "H", "H", "C", "H", "C", "H", "N", "H", "C", "N", "H", "C", "C", "H", "C", "C", "C", "O", "H", "H", "H"],
 "positions": [[1.268, -1.06, 3.883], [-1.355, 1.391, 0.697], [2.324, -0.451, 0.299], [-1.675, -1.066, 0.26], [-0.435, -0.393, 2.232], [-0.508, -1.918, -0.737], [-1.618, 3.054, -0.952], [1.553, -0.883, 2.854], [-2.571, 0.951, -1.647], [3.208, -0.836, 1.301], [2.687, -0.291, -0.708], [2.848, -1.051, 2.567], [-1.391, -0.658, -2.744], [0.978, -0.277, 0.601], [-1.224, 2.164, -1.229], [0.526, 0.255, -1.391], [-1.986, -0.863, -1.844], [0.595, -0.504, 1.923], [-0.528, 2.364, -1.935], [-0.023, 0.137, -0.449], [-0.594, 1.511, -0.076], [-1.061, -0.98, -0.64], [-3.015, 0.087, -1.691], [0.212, 2.115, 0.349], [4.258, -0.976, 1.075], [-2.476, -1.824, -1.997]]}

Bonds of each atom but hydrogen, with their lengths:
C3: C10 1.391, H11 1.082, C14 1.390
C8: H1 1.082, N12 1.337, C18 1.389
C10: C3 1.391, N12 1.334, H25 1.083
N12: C8 1.337, C10 1.334
C14: C3 1.390, C18 1.395, C20 1.509
N15: H7 1.012, H19 1.011, C21 1.467
C17: H13 1.098, C22 1.523, O23 1.409, H26 1.090
C18: H5 1.081, C8 1.389, C14 1.395
C20: C14 1.509, H16 1.097, C21 1.534, C22 1.537
C21: H2 1.091, N15 1.467, C20 1.534, H24 1.093
C22: H4 1.093, H6 1.093, C17 1.523, C20 1.537
O23: H9 0.972, C17 1.409

Aromatic bonds: C3:C10, C3:C14, C8:N12, C8:C18, C10:N12, C14:C18

SMILES: NC[C@H](CCO)c1ccncc1

Atoms in the order of the SMILES: N15, C21, C20, C22, C17, O23, C14, C18, C8, N12, C10, C3


{"atoms": ["H", "H", "C", "H", "H", "H", "C", "C", "O", "O", "H", "O", "C", "N", "C", "H", "C", "S", "H", "H"],
 "positions": [[0.892, 3.308, -0.136], [-0.442, 0.059, -2.643], [0.561, 1.582, 1.201], [1.525, 1.144, 0.977], [1.033, -3.652, -1.463], [-0.502, -2.931, -0.87], [-0.294, -0.267, -1.615], [0.302, -2.859, -1.6], [1.432, -1.203, 0.142], [0.629, 2.818, 1.915], [-0.848, 3.074, 0.408], [-1.524, -1.403, 0.912], [-0.996, -0.351, 0.645], [-1.047, 0.132, -0.691], [0.2, 2.842, 0.553], [-1.365, 1.211, 2.003], [-0.499, 0.63, 1.675], [1.173, -1.307, -1.313], [-0.079, -2.871, -2.621], [-0.152, 0.043, 2.523]]}

Bonds of each atom but hydrogen, with their lengths:
C3: H4 1.082, O10 1.429, C15 1.462, C17 1.502
C7: H2 1.089, N14 1.257, S18 1.823
C8: H5 1.087, H6 1.088, S18 1.803, H19 1.090
O9: S18 1.482
O10: C3 1.429, C15 1.428
O12: C13 1.207
C13: O12 1.207, N14 1.422, C17 1.507
N14: C7 1.257, C13 1.422
C15: H1 1.082, C3 1.462, O10 1.428, H11 1.083
C17: C3 1.502, C13 1.507, H16 1.093, H20 1.088
S18: C7 1.823, C8 1.803, O9 1.482

Double bonds: C7=N14, O9=S18, O12=C13

SMILES: C[S@](=O)/C=N\C(=O)C[C@H]1CO1

Atoms in the order of the SMILES: C8, S18, O9, C7, N14, C13, O12, C17, C3, C15, O10


{"atoms": ["H", "C", "H", "C", "H", "H", "H", "C", "H", "H", "C", "O", "C", "C", "C", "H", "C", "H", "H", "H", "C", "H", "H", "H", "C"],
 "positions": [[-2.528, -0.145, 0.061], [-0.837, -0.139, -1.199], [2.215, -1.19, 0.709], [-3.188, -0.332, -2.03], [-0.869, 0.922, 1.207], [1.975, 2.249, 2.125], [-0.453, -0.19, -2.207], [-2.65, -0.396, -3.387], [-3.884, 0.509, -1.974], [-0.763, -0.844, 1.338], [3.178, 0.328, 1.953], [0.169, -0.018, -0.302], [2.05, 1.314, 1.573], [-2.147, -0.195, -0.948], [1.035, 0.197, 1.901], [-3.784, -1.229, -1.852], [-2.2, -0.447, -4.504], [2.053, 1.52, 0.504], [4.083, 0.337, 1.351], [0.735, 0.258, 2.949], [2.179, -0.828, 1.734], [3.447, 0.424, 3.004], [2.209, -1.672, 2.421], [-1.812, -0.492, -5.491], [-0.209, 0.06, 1.063]]}

Bonds of each atom but hydrogen, with their lengths:
C2: H7 1.080, O12 1.353, C14 1.335
C4: C8 1.461, H9 1.093, C14 1.508, H16 1.092
C8: C4 1.461, C17 1.205
C11: C13 1.546, H19 1.087, C21 1.543, H22 1.089
O12: C2 1.353, C25 1.419
C13: H6 1.088, C11 1.546, C15 1.545, H18 1.089
C14: H1 1.080, C2 1.335, C4 1.508
C15: C13 1.545, H20 1.092, C21 1.545, C25 1.506
C17: C8 1.205, H24 1.061
C21: H3 1.088, C11 1.543, C15 1.545, H23 1.089
C25: H5 1.095, H10 1.095, O12 1.419, C15 1.506

Double bond: C2=C14
Triple bond: C8#C17

SMILES: C#CC/C=C/OCC1CCC1

Atoms in the order of the SMILES: C17, C8, C4, C14, C2, O12, C25, C15, C13, C11, C21


{"atoms": ["H", "H", "H", "C", "C", "O", "H", "H", "H", "C", "O", "C", "C", "H", "N", "H", "C", "C", "H", "H", "F", "C"],
 "positions": [[0.462, 0.284, 1.731], [-1.699, -3.098, 1.237], [-0.189, 1.802, 1.136], [3.239, 1.086, -0.844], [-1.083, -1.323, 0.192], [-3.226, 0.295, -0.409], [-1.678, -1.578, -0.685], [0.3, 0.489, -2.159], [4.28, 1.266, -0.654], [1.162, 0.689, -1.545], [2.429, 1.071, 0.252], [2.521, 0.856, -1.968], [1.167, 0.831, -0.197], [-0.057, -1.649, 0.032], [-1.089, 0.12, 0.345], [-2.675, -1.65, 1.601], [-2.207, 0.808, 0.009], [0.094, 0.79, 0.838], [-2.098, 1.893, 0.155], [2.906, 0.81, -2.971], [-0.884, -1.769, 2.509], [-1.674, -2.021, 1.392]]}

Bonds of each atom but hydrogen, with their lengths:
C4: H9 1.073, O11 1.363, C12 1.353
C5: H7 1.090, H14 1.088, N15 1.451, C22 1.509
O6: C17 1.215
C10: H8 1.077, C12 1.433, C13 1.355
O11: C4 1.363, C13 1.361
C12: C4 1.353, C10 1.433, H20 1.075
C13: C10 1.355, O11 1.361, C18 1.491
N15: C5 1.451, C17 1.355, C18 1.446
C17: O6 1.215, N15 1.355, H19 1.100
C18: H1 1.090, H3 1.092, C13 1.491, N15 1.446
F21: C22 1.391
C22: H2 1.088, C5 1.509, H16 1.088, F21 1.391

Double bond: O6=C17
Aromatic bonds: C4:O11, C4:C12, C10:C12, C10:C13, O11:C13

SMILES: O=CN(CCF)Cc1ccco1

Atoms in the order of the SMILES: O6, C17, N15, C5, C22, F21, C18, C13, C10, C12, C4, O11